Bond lengths and angles, computed (gas phase, atoms numbered as in the SMILES, hydrogens last)

**C[C@@H]1CC[C@@](C#Cc2ncns2)(OC[N+](=O)[O-])[C@@H](NN)[C@H]1Br**

{"bond": "C1-C2", "length_angstrom": 1.521}
{"bond": "C2-C3", "length_angstrom": 1.534}
{"bond": "C3-C4", "length_angstrom": 1.522}
{"bond": "C4-C5", "length_angstrom": 1.524}
{"bond": "C5-C6", "length_angstrom": 1.465}
{"bond": "C6#C7", "length_angstrom": 1.208}
{"bond": "C7-C8", "length_angstrom": 1.418}
{"bond": "C8:N9", "length_angstrom": 1.316}
{"bond": "N9:C10", "length_angstrom": 1.360}
{"bond": "C10:N11", "length_angstrom": 1.315}
{"bond": "N11:S12", "length_angstrom": 1.641}
{"bond": "C5-O13", "length_angstrom": 1.442}
{"bond": "O13-C14", "length_angstrom": 1.371}
{"bond": "C14-N15", "length_angstrom": 1.526}
{"bond": "N15=O16", "length_angstrom": 1.222}
{"bond": "N15-O17", "length_angstrom": 1.212}
{"bond": "C5-C18", "length_angstrom": 1.550}
{"bond": "C18-N19", "length_angstrom": 1.462}
{"bond": "N19-N20", "length_angstrom": 1.470}
{"bond": "C18-C21", "length_angstrom": 1.529}
{"bond": "C21-Br22", "length_angstrom": 1.961}
{"bond": "C21-C2", "length_angstrom": 1.522}
{"bond": "S12:C8", "length_angstrom": 1.716}

{"angle": "C1-C2-C3", "value_degrees": 109.7}
{"angle": "C1-C2-C21", "value_degrees": 112.8}
{"angle": "C3-C2-C21", "value_degrees": 108.1}
{"angle": "C2-C3-C4", "value_degrees": 113.1}
{"angle": "C3-C4-C5", "value_degrees": 110.9}
{"angle": "C4-C5-C6", "value_degrees": 111.4}
{"angle": "C4-C5-O13", "value_degrees": 105.6}
{"angle": "C4-C5-C18", "value_degrees": 110.4}
{"angle": "C6-C5-O13", "value_degrees": 110.6}
{"angle": "C6-C5-C18", "value_degrees": 109.4}
{"angle": "O13-C5-C18", "value_degrees": 109.3}
{"angle": "C5-C6-C7", "value_degrees": 177.3}
{"angle": "C6-C7-C8", "value_degrees": 176.7}
{"angle": "C7-C8-N9", "value_degrees": 124.6}

**C[C@@H]1CC[C@](C#Cc2ncns2)(OC[N+](=O)[O-])[C@@H](NN)[C@@H]1Br**

{"bond": "C1-C2", "length_angstrom": 1.525}
{"bond": "C2-C3", "length_angstrom": 1.535}
{"bond": "C3-C4", "length_angstrom": 1.523}
{"bond": "C4-C5", "length_angstrom": 1.526}
{"bond": "C5-C6", "length_angstrom": 1.466}
{"bond": "C6#C7", "length_angstrom": 1.208}
{"bond": "C7-C8", "length_angstrom": 1.418}
{"bond": "C8:N9", "length_angstrom": 1.316}
{"bond": "N9:C10", "length_angstrom": 1.360}
{"bond": "C10:N11", "length_angstrom": 1.316}
{"bond": "N11:S12", "length_angstrom": 1.641}
{"bond": "C5-O13", "length_angstrom": 1.440}
{"bond": "O13-C14", "length_angstrom": 1.368}
{"bond": "C14-N15", "length_angstrom": 1.528}
{"bond": "N15=O16", "length_angstrom": 1.215}
{"bond": "N15-O17", "length_angstrom": 1.221}
{"bond": "C5-C18", "length_angstrom": 1.548}
{"bond": "C18-N19", "length_angstrom": 1.460}
{"bond": "N19-N20", "length_angstrom": 1.422}
{"bond": "C18-C21", "length_angstrom": 1.527}
{"bond": "C21-Br22", "length_angstrom": 1.961}
{"bond": "C21-C2", "length_angstrom": 1.528}
{"bond": "S12:C8", "length_angstrom": 1.715}

{"angle": "C1-C2-C3", "value_degrees": 111.9}
{"angle": "C1-C2-C21", "value_degrees": 114.2}
{"angle": "C3-C2-C21", "value_degrees": 107.4}
{"angle": "C2-C3-C4", "value_degrees": 112.1}
{"angle": "C3-C4-C5", "value_degrees": 111.4}
{"angle": "C4-C5-C6", "value_degrees": 110.6}
{"angle": "C4-C5-O13", "value_degrees": 105.9}
{"angle": "C4-C5-C18", "value_degrees": 111.3}
{"angle": "C6-C5-O13", "value_degrees": 111.9}
{"angle": "C6-C5-C18", "value_degrees": 109.6}
{"angle": "O13-C5-C18", "value_degrees": 107.5}
{"angle": "C5-C6-C7", "value_degrees": 179.1}
{"angle": "C6-C7-C8", "value_degrees": 175.9}
{"angle": "C7-C8-N9", "value_degrees": 124.9}

**CC(C)(C)/C=C/C=C/S(C)(=O)=O**

{"bond": "C1-C2", "length_angstrom": 1.532}
{"bond": "C2-C3", "length_angstrom": 1.532}
{"bond": "C2-C4", "length_angstrom": 1.524}
{"bond": "C2-C5", "length_angstrom": 1.502}
{"bond": "C5=C6", "length_angstrom": 1.341}
{"bond": "C6-C7", "length_angstrom": 1.449}
{"bond": "C7=C8", "length_angstrom": 1.339}
{"bond": "C8-S9", "length_angstrom": 1.748}
{"bond": "S9-C10", "length_angstrom": 1.767}
{"bond": "S9=O11", "length_angstrom": 1.434}
{"bond": "S9=O12", "length_angstrom": 1.434}

{"angle": "C1-C2-C3", "value_degrees": 109.0}
{"angle": "C1-C2-C4", "value_degrees": 109.5}
{"angle": "C1-C2-C5", "value_degrees": 108.3}
{"angle": "C3-C2-C4", "value_degrees": 109.5}
{"angle": "C3-C2-C5", "value_degrees": 108.0}
{"angle": "C4-C2-C5", "value_degrees": 112.5}
{"angle": "C2-C5-C6", "value_degrees": 127.2}
{"angle": "C5-C6-C7", "value_degrees": 121.8}
{"angle": "C6-C7-C8", "value_degrees": 124.0}
{"angle": "C7-C8-S9", "value_degrees": 120.3}
{"angle": "C8-S9-C10", "value_degrees": 103.6}
{"angle": "C8-S9-O11", "value_degrees": 108.6}
{"angle": "C8-S9-O12", "value_degrees": 107.8}
{"angle": "C10-S9-O11", "value_degrees": 107.7}

**CC(C)(C)/C=C/C=C\S(C)(=O)=O**

{"bond": "C1-C2", "length_angstrom": 1.532}
{"bond": "C2-C3", "length_angstrom": 1.533}
{"bond": "C2-C4", "length_angstrom": 1.524}
{"bond": "C2-C5", "length_angstrom": 1.502}
{"bond": "C5=C6", "length_angstrom": 1.342}
{"bond": "C6-C7", "length_angstrom": 1.450}
{"bond": "C7=C8", "length_angstrom": 1.343}
{"bond": "C8-S9", "length_angstrom": 1.756}
{"bond": "S9-C10", "length_angstrom": 1.768}
{"bond": "S9=O11", "length_angstrom": 1.435}
{"bond": "S9=O12", "length_angstrom": 1.433}

{"angle": "C1-C2-C3", "value_degrees": 109.0}
{"angle": "C1-C2-C4", "value_degrees": 109.6}
{"angle": "C1-C2-C5", "value_degrees": 108.2}
{"angle": "C3-C2-C4", "value_degrees": 109.6}
{"angle": "C3-C2-C5", "value_degrees": 108.1}
{"angle": "C4-C2-C5", "value_degrees": 112.3}
{"angle": "C2-C5-C6", "value_degrees": 126.7}
{"angle": "C5-C6-C7", "value_degrees": 120.8}
{"angle": "C6-C7-C8", "value_degrees": 128.0}
{"angle": "C7-C8-S9", "value_degrees": 125.3}
{"angle": "C8-S9-C10", "value_degrees": 103.4}
{"angle": "C8-S9-O11", "value_degrees": 110.2}
{"angle": "C8-S9-O12", "value_degrees": 106.7}
{"angle": "C10-S9-O11", "value_degrees": 107.2}

**OCCc1cccc(O)c1**

{"bond": "O1-C2", "length_angstrom": 1.416}
{"bond": "C2-C3", "length_angstrom": 1.526}
{"bond": "C3-C4", "length_angstrom": 1.503}
{"bond": "C4:C5", "length_angstrom": 1.394}
{"bond": "C5:C6", "length_angstrom": 1.391}
{"bond": "C6:C7", "length_angstrom": 1.388}
{"bond": "C7:C8", "length_angstrom": 1.390}
{"bond": "C8-O9", "length_angstrom": 1.364}
{"bond": "C8:C10", "length_angstrom": 1.392}
{"bond": "C10:C4", "length_angstrom": 1.395}

{"angle": "O1-C2-C3", "value_degrees": 112.4}
{"angle": "C2-C3-C4", "value_degrees": 111.3}
{"angle": "C3-C4-C5", "value_degrees": 120.7}
{"angle": "C3-C4-C10", "value_degrees": 120.2}
{"angle": "C5-C4-C10", "value_degrees": 119.0}
{"angle": "C4-C5-C6", "value_degrees": 120.2}
{"angle": "C5-C6-C7", "value_degrees": 120.8}
{"angle": "C6-C7-C8", "value_degrees": 119.1}
{"angle": "C7-C8-O9", "value_degrees": 117.4}
{"angle": "C7-C8-C10", "value_degrees": 120.4}
{"angle": "O9-C8-C10", "value_degrees": 122.2}
{"angle": "C8-C10-C4", "value_degrees": 120.5}